**Bonds broken and formed (computed, gas phase, 298.15 K, bond dissociation enthalpies in kcal/mol, from a machine-learned potential, ±0.6 kcal/mol)**

C[Si](C)(C)C(O)Cc1ccc(F)cc1 + Cl → C[Si](C)(CCl)C(O)Cc1ccc(F)cc1 + [H][H]
Broken: C-H in C[Si](C)(C)C(O)Cc1ccc(F)cc1 100.9, Cl-H in Cl 103.0
Formed: C-Cl in C[Si](C)(CCl)C(O)Cc1ccc(F)cc1 81.4, H-H in [H][H] 104.1
ΔH = 203.9 - 185.5 = 18.4 kcal/mol

N#CCNC(=O)CC(F)(F)F + S → N#CCS + NC(=O)CC(F)(F)F
Broken: C-N in N#CCNC(=O)CC(F)(F)F 86.2, S-H in S 90.9
Formed: C-S in N#CCS 64.4, N-H in NC(=O)CC(F)(F)F 113.8
ΔH = 177.1 - 178.2 = -1.1 kcal/mol

Cc1ccc(C2CCCC2=O)cc1 + ClCl → O=C1CCCC1c1ccc(Cl)cc1 + CCl
Broken: C-C in Cc1ccc(C2CCCC2=O)cc1 103.5, Cl-Cl in ClCl 57.8
Formed: C-Cl in O=C1CCCC1c1ccc(Cl)cc1 97.3, C-Cl in CCl 83.6
ΔH = 161.3 - 180.9 = -19.6 kcal/mol

CCNC(=O)NCC(=O)O + S → CCNS + O=CNCC(=O)O
Broken: N-C in CCNC(=O)NCC(=O)O 94.8, S-H in S 90.9
Formed: N-S in CCNS 64.2, C-H in O=CNCC(=O)O 95.0
ΔH = 185.7 - 159.2 = 26.5 kcal/mol